A distorted molecule: calculated positions (Å) and forces (eV/Å, ±0.009); atoms in the order of the SMILES, hydrogens last

Nc1ccc(CC(=O)/N=C/c2ccccc2)cc1:

Energy above the relaxed shape: 0.54 eV

{"atoms": ["N", "C", "C", "C", "C", "C", "C", "O", "N", "C", "C", "C", "C", "C", "C", "C", "C", "C", "H", "H", "H", "H", "H", "H", "H", "H", "H", "H", "H", "H", "H", "H"],
 "positions": [[1.63, 2.46, 3.14], [1.34, 1.19, 2.7], [0.37, 0.42, 3.4], [0.01, -0.83, 2.91], [0.64, -1.4, 1.81], [0.22, -2.74, 1.3], [-1.06, -2.56, 0.5], [-2.14, -2.98, 0.91], [-0.9, -1.92, -0.71], [-1.25, -0.68, -0.81], [-1.09, 0.09, -2.02], [-0.57, -0.47, -3.19], [-0.39, 0.27, -4.33], [-0.78, 1.62, -4.33], [-1.3, 2.23, -3.13], [-1.46, 1.45, -2.05], [1.68, -0.65, 1.16], [1.96, 0.63, 1.62], [1.43, 2.67, 4.14], [2.55, 2.8, 2.91], [-0.13, 0.86, 4.21], [-0.74, -1.41, 3.43], [1.01, -3.13, 0.65], [0.06, -3.45, 2.14], [-1.64, -0.15, 0.07], [-0.25, -1.51, -3.18], [-0.01, -0.17, -5.23], [-0.69, 2.22, -5.21], [-1.59, 3.21, -3.19], [-1.88, 1.88, -1.11], [2.15, -1.03, 0.29], [2.74, 1.16, 1.11]],
 "forces": [[-0.05, 1.39, 1.53], [-1.39, -1.2, 1.67], [1.01, -0.21, -2.23], [0.48, 0.28, 0.08], [1.5, 1.04, -0.47], [-0.17, -0.63, 0.33], [-1.22, -1.09, 1.3], [1.24, 0.61, -0.66], [-0.3, 1.35, -0.53], [0.29, -1.26, 0.57], [0.01, 0.58, -0.96], [0.28, -0.83, 1.06], [-0.73, 1.79, -0.49], [-0.12, -0.13, 1.49], [1.36, -2.4, -3.49], [-0.57, -0.92, 3.31], [-2.19, -0.21, 1.53], [0.95, -0.64, -1.19], [0.09, -0.48, -1.32], [0.25, 0.04, -0.23], [-0.71, 0.49, 1.3], [-0.33, -0.12, 0.17], [-0.02, -0.08, -0.08], [-0.08, 0.53, -0.77], [-0.02, 0.0, -0.13], [-0.13, -0.05, 0.08], [0.2, -0.19, -0.23], [0.09, 0.17, -0.33], [-0.7, 2.45, 0.17], [0.37, -0.36, -0.88], [0.4, -0.29, -0.44], [0.23, 0.38, -0.15]]}